Calculated positions (nm), relaxed positions (nm), forces (kJ/mol/nm, ±9) and work on the way back, half of force times distance (kJ/mol), distorted molecules. Atoms in the order of the SMILES, hydrogens last

# C[S@@](=O)[SiH2]OCCl

atom,x (nm),y (nm),z (nm),x0 (nm),y0 (nm),z0 (nm),Fx (kJ/mol/nm),Fy (kJ/mol/nm),Fz (kJ/mol/nm),work (kJ/mol)
C1,-0.1585,0.0796,0.1195,-0.1718,0.0819,0.1204,-8256,-2754,5934,54.4
S2,-0.1517,-0.0848,0.0779,-0.1340,-0.0894,0.0772,3858,-2906,-1340,41.3
O3,-0.1560,-0.1074,-0.0762,-0.1583,-0.1045,-0.0710,-418,877,1529,5.7
Si4,0.0950,-0.0675,0.0756,0.0847,-0.0694,0.0802,-3779,1435,3038,25.1
O5,0.1217,0.0357,-0.0371,0.1234,0.0415,-0.0335,470,2992,4107,16.5
C6,0.1168,0.0250,-0.1619,0.1185,0.0183,-0.1712,1843,-1949,-4772,30.3
Cl7,0.2657,-0.0656,-0.2206,0.2621,-0.0736,-0.2256,399,-398,-164,1.3
H8,-0.1155,0.1434,0.0701,-0.1187,0.1495,0.0537,4532,6110,-5746,58.5
H9,-0.2745,0.0912,0.1081,-0.2792,0.0938,0.1084,1707,709,-124,-3.1
H10,-0.1486,0.1164,0.2250,-0.1438,0.0988,0.2243,313,-1367,-430,12.9
H11,0.1462,-0.0185,0.2000,0.1307,-0.0176,0.2096,219,495,550,1.2
H12,0.1290,-0.1910,0.0571,0.1337,-0.2041,0.0484,1390,-4396,-1063,36.7
H13,0.0411,-0.0338,-0.1961,0.0308,-0.0392,-0.1992,-2189,-1437,-932,16.6
H14,0.1285,0.1069,-0.2222,0.1222,0.1140,-0.2217,-91,2588,-589,9.3

Sum of the work: 306.7 kJ/mol. Energy above the relaxed shape: 294.7 kJ/mol

# ClC[C@H]1CC[C@H](c2cccs2)CC1

atom,x (nm),y (nm),z (nm),x0 (nm),y0 (nm),z0 (nm),Fx (kJ/mol/nm),Fy (kJ/mol/nm),Fz (kJ/mol/nm),work (kJ/mol)
Cl1,-0.0658,-0.4104,-0.2599,-0.0654,-0.4105,-0.2611,72,-47,-148,0.1
C2,-0.0412,-0.2352,-0.2896,-0.0416,-0.2352,-0.2881,-88,-437,310,0.3
C3,-0.0618,-0.1575,-0.1634,-0.0585,-0.1543,-0.1610,1936,1383,500,6.0
C4,0.0478,-0.1870,-0.0556,0.0470,-0.1882,-0.0564,-1039,-124,-703,0.8
C5,0.0308,-0.1019,0.0674,0.0324,-0.1013,0.0680,-495,594,533,-0.1
C6,0.0349,0.0478,0.0352,0.0385,0.0478,0.0334,2644,157,-1213,5.9
C7,0.0299,0.1371,0.1556,0.0285,0.1352,0.1545,-258,-321,-502,0.8
C8,0.1219,0.2267,0.2032,0.1215,0.2233,0.2025,379,-857,-700,1.6
C9,0.0826,0.2908,0.3210,0.0795,0.2912,0.3202,-2354,-511,342,3.4
C10,-0.0472,0.2538,0.3617,-0.0453,0.2533,0.3601,1907,-392,-1567,3.2
S11,-0.1097,0.1338,0.2525,-0.1118,0.1354,0.2549,-209,643,887,1.8
C12,-0.0653,0.0797,-0.0731,-0.0680,0.0813,-0.0714,-2198,-119,882,3.6
C13,-0.0526,-0.0064,-0.1975,-0.0528,-0.0054,-0.1956,-959,-521,505,0.3
H14,0.0589,-0.2220,-0.3291,0.0586,-0.2235,-0.3287,114,-54,2,0.0
H15,-0.1130,-0.2066,-0.3639,-0.1143,-0.2059,-0.3635,-296,59,-385,0.1
H16,-0.1577,-0.1749,-0.1203,-0.1575,-0.1764,-0.1195,-792,-355,226,0.3
H17,0.1467,-0.1714,-0.0983,0.1461,-0.1722,-0.1004,126,80,-154,0.1
H18,0.0403,-0.2910,-0.0287,0.0406,-0.2936,-0.0297,98,-451,120,0.5
H19,-0.0653,-0.1207,0.1187,-0.0635,-0.1223,0.1165,239,-179,-268,0.7
H20,0.1083,-0.1242,0.1395,0.1102,-0.1252,0.1407,222,-96,232,0.4
H21,0.1387,0.0669,-0.0159,0.1367,0.0681,-0.0110,-1365,-230,950,3.6
H22,0.2179,0.2347,0.1540,0.2170,0.2385,0.1544,0,269,113,0.5
H23,0.1395,0.3652,0.3682,0.1390,0.3643,0.3726,571,713,659,1.0
H24,-0.1025,0.2878,0.4447,-0.1017,0.2879,0.4450,-455,235,635,-0.1
H25,-0.0627,0.1854,-0.0984,-0.0618,0.1871,-0.0975,41,100,-27,0.1
H26,-0.1695,0.0603,-0.0276,-0.1669,0.0652,-0.0274,1171,353,-623,2.3
H27,-0.1346,0.0197,-0.2658,-0.1304,0.0192,-0.2684,325,19,-35,0.7
H28,0.0416,0.0147,-0.2432,0.0435,0.0162,-0.2432,661,90,-572,0.7

Sum of the work: 38.6 kJ/mol. Energy above the relaxed shape: 39.5 kJ/mol

# C=CC[C@@H](O)[C@@H](O)C[N+](=O)[O-]

atom,x (nm),y (nm),z (nm),x0 (nm),y0 (nm),z0 (nm),Fx (kJ/mol/nm),Fy (kJ/mol/nm),Fz (kJ/mol/nm),work (kJ/mol)
C1,0.0191,-0.1173,-0.2572,0.0168,-0.1155,-0.2585,-1246,227,414,1.4
C2,0.0554,0.0013,-0.2125,0.0566,0.0039,-0.2150,668,1077,-531,2.5
C3,-0.0315,0.1029,-0.1438,-0.0306,0.1003,-0.1411,-95,-2006,1683,4.8
C4,0.0277,0.1371,-0.0044,0.0251,0.1377,-0.0047,-1046,298,-438,1.5
O5,-0.0672,0.2280,0.0539,-0.0671,0.2264,0.0556,1106,-28,1694,1.5
C6,0.0544,0.0190,0.0890,0.0517,0.0197,0.0884,-815,432,-213,1.3
O7,0.1033,0.0789,0.2075,0.1012,0.0779,0.2074,-30,-1513,1201,0.7
C8,-0.0752,-0.0594,0.1141,-0.0752,-0.0606,0.1126,381,-577,-1211,1.3
N9,-0.0422,-0.1834,0.1932,-0.0464,-0.1840,0.1917,-3148,-2477,-2178,9.0
O10,0.0189,-0.1722,0.2947,0.0215,-0.1715,0.2935,1414,382,1634,1.0
O11,-0.0942,-0.2938,0.1547,-0.0922,-0.2893,0.1519,1263,2459,485,6.1
H12,0.0833,-0.1800,-0.3118,0.0838,-0.1814,-0.3119,746,-653,-452,0.7
H13,-0.0829,-0.1495,-0.2436,-0.0847,-0.1501,-0.2429,-141,-235,21,0.2
H14,0.1571,0.0337,-0.2366,0.1590,0.0351,-0.2331,-152,5,271,0.3
H15,-0.0407,0.1928,-0.1974,-0.0403,0.1933,-0.1974,68,1134,-767,0.3
H16,-0.1349,0.0628,-0.1308,-0.1314,0.0600,-0.1300,697,263,-52,0.8
H17,0.1240,0.1858,-0.0175,0.1219,0.1873,-0.0180,183,207,-51,0.0
H18,-0.0332,0.2480,0.1467,-0.0322,0.2461,0.1431,-582,-388,-1744,3.2
H19,0.1278,-0.0464,0.0422,0.1269,-0.0456,0.0428,140,-112,44,-0.1
H20,0.1002,0.0061,0.2767,0.1026,0.0088,0.2746,161,1323,-1039,3.1
H21,-0.1203,-0.0942,0.0169,-0.1199,-0.0956,0.0203,438,285,1201,1.9
H22,-0.1452,-0.0006,0.1728,-0.1466,-0.0027,0.1707,-9,-103,28,0.1

Sum of the work: 41.6 kJ/mol. Energy above the relaxed shape: 42.6 kJ/mol

# C/N=C(\C=O)COC

atom,x (nm),y (nm),z (nm),x0 (nm),y0 (nm),z0 (nm),Fx (kJ/mol/nm),Fy (kJ/mol/nm),Fz (kJ/mol/nm),work (kJ/mol)
C1,-0.2202,-0.1233,0.0455,-0.2280,-0.1131,0.0415,-4151,5776,903,43.8
N2,-0.1142,-0.0316,0.0984,-0.1120,-0.0398,0.0900,-5216,-7882,4473,7.8
C3,-0.0481,0.0367,0.0323,-0.0468,0.0387,0.0140,2117,4813,-9456,92.7
C4,-0.0807,0.0741,-0.1279,-0.0743,0.0669,-0.1315,-766,-5028,114,15.4
O5,-0.1272,-0.0204,-0.1997,-0.1272,-0.0113,-0.2069,1491,3689,1791,10.3
C6,0.0687,0.1020,0.0740,0.0713,0.1147,0.0687,88,6757,910,40.6
O7,0.1774,0.1040,-0.0109,0.1837,0.1000,-0.0156,383,-3413,369,7.2
C8,0.2275,-0.0369,-0.0076,0.2392,-0.0299,-0.0076,4302,5491,822,44.4
H9,-0.2930,-0.1385,0.1281,-0.2922,-0.1337,0.1266,667,-59,-418,0.4
H10,-0.2068,-0.2105,-0.0013,-0.1944,-0.2082,0.0005,2163,-3280,-1194,8.6
H11,-0.2869,-0.0736,-0.0406,-0.2841,-0.0614,-0.0362,1303,-447,1807,3.1
H12,-0.0514,0.1726,-0.1634,-0.0407,0.1659,-0.1666,-194,248,-322,-1.4
H13,0.0442,0.2228,0.0713,0.0494,0.2215,0.0711,118,-2534,649,1.9
H14,0.0783,0.0715,0.1747,0.0917,0.0800,0.1703,1243,-151,1279,4.9
H15,0.1653,-0.1045,-0.0382,0.1676,-0.1066,-0.0382,-3675,-3435,-1948,-0.6
H16,0.2691,-0.0621,0.0872,0.2721,-0.0516,0.0944,-262,34,1148,3.9
H17,0.3154,-0.0247,-0.0667,0.3246,-0.0321,-0.0746,388,-582,-924,7.6

Sum of the work: 290.7 kJ/mol. Energy above the relaxed shape: 291.9 kJ/mol